Tautomeric equilibria (computed, gas phase, 298.15 K, ±0.013 to 0.03 eV)

tautomer A,tautomer B,ΔH (A to B) (eV),ΔG (A to B) (eV)
CS(=O)(=O)CC(=O)OCCC#N,CS(=O)(=O)C=C(O)OCCC#N,0.704,0.708
N#Cc1c(O)sc(Cl)c1NN,N#CC1C(=O)SC(Cl)=C1NN,0.097,0.090
CN(C)C1CC([N+](=O)[O-])CO1,CN(C)C1CC(=[N+]([O-])O)CO1,0.501,0.493
O=Cc1cc(S)cc(Br)c1,O=CC1=CC(=S)CC(Br)=C1,1.018,1.017
CC(=O)Nc1nc(N)c[nH]1,C=C(O)N=c1[nH]cc(N)[nH]1,1.509,1.520
CC(=O)Nc1nc(N)c[nH]1,C=C(O)Nc1ncc(N)[nH]1,1.241,1.232
CC(=O)Nc1nc(N)c[nH]1,C=C(O)Nc1nc(N)c[nH]1,1.153,1.144
CC(=O)Nc1nc(N)c[nH]1,CC(O)=Nc1nc(N)c[nH]1,0.183,0.216
CC(CN)N=O,CC(CN)=NO,-0.744,-0.739
COC(=O)C1CC(S)C(=O)O1,COC(=O)C1C=C(S)C(O)O1,0.833,0.849
COC(=O)C1CC(S)C(=O)O1,COC(=O)C1CC(S)=C(O)O1,0.858,0.859
COC(=O)C1CC(S)C(=O)O1,COC(O)=C1CC(S)C(=O)O1,1.122,1.100
COC(=O)C1CC(S)C(=O)O1,COC(O)=C1C=C(S)C(O)O1,1.795,1.769
COCC(=O)Nc1cccc([N+](=O)[O-])c1,COCC(O)=Nc1cccc([N+](=O)[O-])c1,0.598,0.596
COCC(=O)Nc1cccc([N+](=O)[O-])c1,COC=C(O)Nc1cccc([N+](=O)[O-])c1,1.092,1.089
NCc1n[nH]nc1NN,N=NC1=C(CN)NNN1,1.941,1.942
NCc1n[nH]nc1NN,NCc1nn[nH]c1NN,0.193,0.200
NCc1n[nH]nc1NN,NCc1n[nH][nH]c1=NN,0.815,0.805
NCc1n[nH]nc1NN,NCc1[nH]nnc1NN,0.251,0.236
Fc1c[nH]nn1,Fc1cnn[nH]1,0.155,0.152
Fc1c[nH]nn1,Fc1cn[nH]n1,-0.171,-0.171
O=Cc1c[nH]cc1NO,OC=C1C=NC=C1NO,0.820,0.847
O=Cc1c[nH]cc1NO,O=CC1C=NC=C1NO,0.951,0.938